Calculated effects of one substituent (isolated molecules, 298.15 K, ±0.5 kcal/mol)

Bond dissociation enthalpy:

| substituent | molecule | product | bond dissociation enthalpy (kcal/mol) |
| --- | --- | --- | --- |
| tert-butyl | CC(C)(C)CC(C)(C)[N+](=O)[O-] | C[C](CC(C)(C)C)[N+](=O)[O-] + [CH3] | 80.1 |
| methylsulfonyl | CC(C)(CS(C)(=O)=O)[N+](=O)[O-] | [CH3] + C[C](CS(C)(=O)=O)[N+](=O)[O-] | 81.4 |
| isopropyl | CC(C)CC(C)(C)[N+](=O)[O-] | C[C](CC(C)C)[N+](=O)[O-] + [CH3] | 82.7 |
| carbamoyl | CC(C)(CC(N)=O)[N+](=O)[O-] | [CH3] + C[C](CC(N)=O)[N+](=O)[O-] | 83.1 |
| benzyl | CC(C)(CCc1ccccc1)[N+](=O)[O-] | [CH3] + C[C](CCc1ccccc1)[N+](=O)[O-] | 83.1 |
| methylthio | CSCC(C)(C)[N+](=O)[O-] | CSC[C](C)[N+](=O)[O-] + [CH3] | 83.1 |
| hydroxymethyl | CC(C)(CCO)[N+](=O)[O-] | [CH3] + C[C](CCO)[N+](=O)[O-] | 83.5 |
| aminomethyl | CC(C)(CCN)[N+](=O)[O-] | [CH3] + C[C](CCN)[N+](=O)[O-] | 83.8 |
| bromo | CC(C)(CBr)[N+](=O)[O-] | [CH3] + C[C](CBr)[N+](=O)[O-] | 83.9 |
| mercapto | CC(C)(CS)[N+](=O)[O-] | [CH3] + C[C](CS)[N+](=O)[O-] | 83.9 |
| dimethylamino | CN(C)CC(C)(C)[N+](=O)[O-] | C[C](CN(C)C)[N+](=O)[O-] + [CH3] | 83.9 |
| acetyl | CC(=O)CC(C)(C)[N+](=O)[O-] | C[C](CC(C)=O)[N+](=O)[O-] + [CH3] | 84.1 |
| H | CC(C)(C)[N+](=O)[O-] | [CH3] + C[C](C)[N+](=O)[O-] | 84.3 |
| ethyl | CCCC(C)(C)[N+](=O)[O-] | CCC[C](C)[N+](=O)[O-] + [CH3] | 84.4 |
| methyl | CCC(C)(C)[N+](=O)[O-] | CC[C](C)[N+](=O)[O-] + [CH3] | 84.5 |
| trifluoromethyl | CC(C)(CC(F)(F)F)[N+](=O)[O-] | [CH3] + C[C](CC(F)(F)F)[N+](=O)[O-] | 84.6 |
| formyl | CC(C)(CC=O)[N+](=O)[O-] | [CH3] + C[C](CC=O)[N+](=O)[O-] | 84.7 |
| vinyl | C=CCC(C)(C)[N+](=O)[O-] | C=CC[C](C)[N+](=O)[O-] + [CH3] | 84.9 |
| phenyl | CC(C)(Cc1ccccc1)[N+](=O)[O-] | [CH3] + C[C](Cc1ccccc1)[N+](=O)[O-] | 84.9 |
| cyclopropyl | CC(C)(CC1CC1)[N+](=O)[O-] | [CH3] + C[C](CC1CC1)[N+](=O)[O-] | 84.9 |
| methoxycarbonyl | COC(=O)CC(C)(C)[N+](=O)[O-] | COC(=O)C[C](C)[N+](=O)[O-] + [CH3] | 85.2 |
| nitro | CC(C)(C[N+](=O)[O-])[N+](=O)[O-] | [CH3] + C[C](C[N+](=O)[O-])[N+](=O)[O-] | 85.3 |
| carboxy | CC(C)(CC(=O)O)[N+](=O)[O-] | [CH3] + C[C](CC(=O)O)[N+](=O)[O-] | 85.4 |
| chloro | CC(C)(CCl)[N+](=O)[O-] | [CH3] + C[C](CCl)[N+](=O)[O-] | 85.7 |
| methoxy | COCC(C)(C)[N+](=O)[O-] | COC[C](C)[N+](=O)[O-] + [CH3] | 85.8 |
| ethynyl | C#CCC(C)(C)[N+](=O)[O-] | C#CC[C](C)[N+](=O)[O-] + [CH3] | 85.8 |
| fluoro | CC(C)(CF)[N+](=O)[O-] | [CH3] + C[C](CF)[N+](=O)[O-] | 86.2 |
| acetamido | CC(=O)NCC(C)(C)[N+](=O)[O-] | C[C](CNC(C)=O)[N+](=O)[O-] + [CH3] | 86.3 |
| amino | CC(C)(CN)[N+](=O)[O-] | [CH3] + C[C](CN)[N+](=O)[O-] | 86.5 |
| acetoxy | CC(=O)OCC(C)(C)[N+](=O)[O-] | C[C](COC(C)=O)[N+](=O)[O-] + [CH3] | 86.8 |
| hydroxy | CC(C)(CO)[N+](=O)[O-] | [CH3] + C[C](CO)[N+](=O)[O-] | 86.9 |
| cyano | CC(C)(CC#N)[N+](=O)[O-] | [CH3] + C[C](CC#N)[N+](=O)[O-] | 86.9 |

| substituent | molecule | product | bond dissociation enthalpy (kcal/mol) |
| --- | --- | --- | --- |
| aminomethyl | NCCC(=O)Nc1cccc(-c2ccccc2)c1 | NCCC(=O)Nc1cc[c]c(-c2ccccc2)c1 + [H] | 113.0 |
| amino | NCC(=O)Nc1cccc(-c2ccccc2)c1 | NCC(=O)Nc1cc[c]c(-c2ccccc2)c1 + [H] | 113.1 |
| formyl | O=CCC(=O)Nc1cccc(-c2ccccc2)c1 | O=CCC(=O)Nc1cc[c]c(-c2ccccc2)c1 + [H] | 113.1 |
| hydroxy | O=C(CO)Nc1cccc(-c2ccccc2)c1 | O=C(CO)Nc1cc[c]c(-c2ccccc2)c1 + [H] | 113.1 |
| methoxy | COCC(=O)Nc1cccc(-c2ccccc2)c1 | COCC(=O)Nc1cc[c]c(-c2ccccc2)c1 + [H] | 113.1 |
| methyl | CCC(=O)Nc1cccc(-c2ccccc2)c1 | CCC(=O)Nc1cc[c]c(-c2ccccc2)c1 + [H] | 113.1 |
| vinyl | C=CCC(=O)Nc1cccc(-c2ccccc2)c1 | C=CCC(=O)Nc1cc[c]c(-c2ccccc2)c1 + [H] | 113.1 |
| H | CC(=O)Nc1cccc(-c2ccccc2)c1 | CC(=O)Nc1cc[c]c(-c2ccccc2)c1 + [H] | 113.1 |
| mercapto | O=C(CS)Nc1cccc(-c2ccccc2)c1 | O=C(CS)Nc1cc[c]c(-c2ccccc2)c1 + [H] | 113.2 |
| ethynyl | C#CCC(=O)Nc1cccc(-c2ccccc2)c1 | C#CCC(=O)Nc1cc[c]c(-c2ccccc2)c1 + [H] | 113.2 |
| ethyl | CCCC(=O)Nc1cccc(-c2ccccc2)c1 | CCCC(=O)Nc1cc[c]c(-c2ccccc2)c1 + [H] | 113.2 |
| methylthio | CSCC(=O)Nc1cccc(-c2ccccc2)c1 | CSCC(=O)Nc1cc[c]c(-c2ccccc2)c1 + [H] | 113.2 |
| fluoro | O=C(CF)Nc1cccc(-c2ccccc2)c1 | O=C(CF)Nc1cc[c]c(-c2ccccc2)c1 + [H] | 113.2 |
| chloro | O=C(CCl)Nc1cccc(-c2ccccc2)c1 | O=C(CCl)Nc1cc[c]c(-c2ccccc2)c1 + [H] | 113.2 |
| bromo | O=C(CBr)Nc1cccc(-c2ccccc2)c1 | O=C(CBr)Nc1cc[c]c(-c2ccccc2)c1 + [H] | 113.2 |
| cyano | N#CCC(=O)Nc1cccc(-c2ccccc2)c1 | N#CCC(=O)Nc1cc[c]c(-c2ccccc2)c1 + [H] | 113.2 |
| hydroxymethyl | O=C(CCO)Nc1cccc(-c2ccccc2)c1 | O=C(CCO)Nc1cc[c]c(-c2ccccc2)c1 + [H] | 113.3 |

Proton affinity:

| substituent | molecule | product | proton affinity (kcal/mol) |
| --- | --- | --- | --- |
| H | NC(=O)C=O | NC(=[OH+])C=O | 193.9 |
| 4-pyridyl | NC(=O)C(=O)c1ccncc1 | NC(=[OH+])C(=O)c1ccncc1 | 198.8 |
| vinyl | C=CC(=O)C(N)=O | C=CC(=O)C(N)=[OH+] | 200.4 |
| methylthio | CSC(=O)C(N)=O | CSC(=O)C(N)=[OH+] | 201.4 |
| dihydroxyboryl | NC(=O)C(=O)B(O)O | NC(=[OH+])C(=O)B(O)O | 204.4 |
| dimethylamino | CN(C)C(=O)C(N)=O | CN(C)C(=O)C(N)=[OH+] | 204.7 |
| carboxymethyl | NC(=O)C(=O)CC(=O)O | NC(=[OH+])C(=O)CC(=O)O | 207.5 |